**Conformers, computed (isolated molecules, atoms numbered as in the SMILES, hydrogens last, machine-learned potential, ±0.4 kJ/mol)**

NC(=O)Cc1ccc(N)cc1:

conformer: shape | ΔE (kJ/mol)
- 1: H12-N1-C2-O3 -3°; N1-C2-C4-C5 -3°; C2-C4-C5-C6 -89°; C7-C8-N9-H18 -156° | 0.00
- 2: H12-N1-C2-O3 176°; N1-C2-C4-C5 5°; C2-C4-C5-C6 -89°; C7-C8-N9-H18 157° | 0.56

C#CCC(=O)N(C)C:

- 1: C2-C3-C4-O5 112°; C3-C4-N6-C7 176° | 0.00
- 2: C2-C3-C4-O5 -1°; C3-C4-N6-C7 -175° | 8.99

C#CCC(=O)N(C)CC:

- 1: C2-C3-C4-O5 111°; C3-C4-N6-C7 10°; C4-N6-C8-C9 -83° | 0.00
- 2: C2-C3-C4-O5 -112°; C3-C4-N6-C7 179°; C4-N6-C8-C9 -108° | 0.43
- 3: C2-C3-C4-O5 -118°; C3-C4-N6-C7 5°; C4-N6-C8-C9 -87° | 0.46
- 4: C2-C3-C4-O5 -110°; C3-C4-N6-C7 178°; C4-N6-C8-C9 92° | 1.47
- 5: C2-C3-C4-O5 -107°; C3-C4-N6-C7 179°; C4-N6-C8-C9 93° | 1.50

C#CCC(=O)N(C)CC(=O)O:

- 1: C2-C3-C4-O5 -122°; C3-C4-N6-C7 9°; C4-N6-C8-C9 -82°; N6-C8-C9-O10 -114°; C8-C9-O11-H20 -1°; hydrogen bond O11-H···O5 1.77 Å | 0.00
- 2: C2-C3-C4-O5 -116°; C3-C4-N6-C7 15°; C4-N6-C8-C9 -79°; N6-C8-C9-O10 -5°; C8-C9-O11-H20 180° | 0.00
- 3: C2-C3-C4-O5 104°; C3-C4-N6-C7 11°; C4-N6-C8-C9 -81°; N6-C8-C9-O10 -114°; C8-C9-O11-H20 -1°; hydrogen bond O11-H···O5 1.78 Å | 1.31
- 4: C2-C3-C4-O5 -111°; C3-C4-N6-C7 -14°; C4-N6-C8-C9 83°; N6-C8-C9-O10 5°; C8-C9-O11-H20 180° | 2.53

C#CCC(=O)N(C)CC(C)(C)C:

- 1: C2-C3-C4-O5 110°; C3-C4-N6-C7 -12°; C4-N6-C8-C9 -98°; N6-C8-C9-C10 -178° | 0.00
- 2: C2-C3-C4-O5 114°; C3-C4-N6-C7 -4°; C4-N6-C8-C9 -96°; N6-C8-C9-C10 -63° | 1.08
- 3: C2-C3-C4-O5 -110°; C3-C4-N6-C7 -12°; C4-N6-C8-C9 -99°; N6-C8-C9-C10 62° | 1.32
- 4: C2-C3-C4-O5 103°; C3-C4-N6-C7 2°; C4-N6-C8-C9 99°; N6-C8-C9-C10 -59° | 2.09
- 5: C2-C3-C4-O5 -109°; C3-C4-N6-C7 -173°; C4-N6-C8-C9 103°; N6-C8-C9-C10 60° | 2.88

C#CCC(=O)N(C)CC(C)=O:

- 1: C2-C3-C4-O5 -116°; C3-C4-N6-C7 16°; C4-N6-C8-C9 -73°; N6-C8-C9-C10 164° | 0.00
- 2: C2-C3-C4-O5 109°; C3-C4-N6-C7 6°; C4-N6-C8-C9 -95°; N6-C8-C9-C10 38° | 1.83
- 3: C2-C3-C4-O5 -116°; C3-C4-N6-C7 172°; C4-N6-C8-C9 79°; N6-C8-C9-C10 168° | 4.11
- 4: C2-C3-C4-O5 -118°; C3-C4-N6-C7 4°; C4-N6-C8-C9 -100°; N6-C8-C9-C10 34° | 4.37
- 5: C2-C3-C4-O5 -116°; C3-C4-N6-C7 -178°; C4-N6-C8-C9 -96°; N6-C8-C9-C10 174° | 5.97